Conformers of CC(C)C1CCN(C=O)CC1 (calculated, gas phase, atoms numbered as in the SMILES, hydrogens last, machine-learned potential, ±0.004 eV)

conformer: shape, relative energy (eV)
1: C1-C2-C4-C5 -57°; C6-N7-C8-O9 -177°, 0.000
2: C1-C2-C4-C5 58°; C6-N7-C8-O9 -177°, 0.006
3: C1-C2-C4-C5 -178°; C6-N7-C8-O9 -2°, 0.195
4: C1-C2-C4-C5 -58°; C6-N7-C8-O9 -3°, 0.223